Bond strengths (computed, isolated molecules, 298.15 K, ±2 kJ/mol)

**C=CC=CC(=O)C(F)F**

bond	radicals formed	bond dissociation enthalpy (kJ/mol)
C-C	vinyl radical, [CH]=C + [CH]=CC(=O)C(F)F	493
C-C	[CH]=CC=C + O=[C]C(F)F	423
C-C	C=CC=C[C]=O + F[CH]F	343
C-F	C=CC=CC(=O)[CH]F + fluorine atom, [F]	452
C-H	[CH]=CC=CC(=O)C(F)F + hydrogen atom, [H]	470
C-H	C=[C]C=CC(=O)C(F)F + hydrogen atom, [H]	405
C-H	C=C[C]=CC(=O)C(F)F + hydrogen atom, [H]	435
C-H	C=CC=[C]C(=O)C(F)F + hydrogen atom, [H]	473
C-H	C=CC=CC(=O)[C](F)F + hydrogen atom, [H]	393

**CNc1cc(S(N)(=O)=O)ccc1OC(C)CCO**

bond	radicals formed	bond dissociation enthalpy (kJ/mol)
C-N	methyl radical, [CH3] + CC(CCO)Oc1ccc(S(N)(=O)=O)cc1[NH]	303
C-N	C[NH] + CC(CCO)Oc1[c]cc(S(N)(=O)=O)cc1	427
C-S	CNc1c[c]ccc1OC(C)CCO + N[S](=O)=O	365
N-S	CNc1cc([S](=O)=O)ccc1OC(C)CCO + amino radical, [NH2]	315
C-O	CNc1[c]ccc(S(N)(=O)=O)c1 + CC([O])CCO	432
C-O	CNc1cc(S(N)(=O)=O)ccc1[O] + C[CH]CCO	244
C-C	CNc1cc(S(N)(=O)=O)ccc1O[CH]CCO + methyl radical, [CH3]	371
C-C	C[CH]Oc1ccc(S(N)(=O)=O)cc1NC + [CH2]CO	368
C-C	[CH2]C(C)Oc1ccc(S(N)(=O)=O)cc1NC + [CH2]O	371
C-O	[CH2]CC(C)Oc1ccc(S(N)(=O)=O)cc1NC + hydroxyl radical, [OH]	395
C-H	[CH2]Nc1cc(S(N)(=O)=O)ccc1OC(C)CCO + hydrogen atom, [H]	382
N-H	C[N]c1cc(S(N)(=O)=O)ccc1OC(C)CCO + hydrogen atom, [H]	383
C-H	CNc1[c]c(S(N)(=O)=O)ccc1OC(C)CCO + hydrogen atom, [H]	479
N-H	CNc1cc(S([NH])(=O)=O)ccc1OC(C)CCO + hydrogen atom, [H]	439
C-H	CNc1cc(S(N)(=O)=O)[c]cc1OC(C)CCO + hydrogen atom, [H]	482
C-H	CNc1cc(S(N)(=O)=O)c[c]c1OC(C)CCO + hydrogen atom, [H]	471
C-H	CNc1cc(S(N)(=O)=O)ccc1O[C](C)CCO + hydrogen atom, [H]	396
C-H	[CH2]C(CCO)Oc1ccc(S(N)(=O)=O)cc1NC + hydrogen atom, [H]	430
C-H	CNc1cc(S(N)(=O)=O)ccc1OC(C)[CH]CO + hydrogen atom, [H]	419
C-H	CNc1cc(S(N)(=O)=O)ccc1OC(C)C[CH]O + hydrogen atom, [H]	398
O-H	CNc1cc(S(N)(=O)=O)ccc1OC(C)CC[O] + hydrogen atom, [H]	439

**O=[N+]([O-])N1CCN(C(F)(F)F)CC1**

bond	radicals formed	bond dissociation enthalpy (kJ/mol)
C-N	O=[N+]([O-])N1CC[N]CC1 + F[C](F)F	402
C-F	O=[N+]([O-])N1CCN([C](F)F)CC1 + fluorine atom, [F]	524
C-H	O=[N+]([O-])N1[CH]CN(C(F)(F)F)CC1 + hydrogen atom, [H]	397
C-H	O=[N+]([O-])N1C[CH]N(C(F)(F)F)CC1 + hydrogen atom, [H]	404
N-N	O=[N+][O-] + FC(F)(F)N1CC[N]CC1	200